A relaxed molecule, computed positions (bohr). Atoms in the order of the SMILES, hydrogens last

CC#CCC(=O)[C@@H](O)Oc1ccccc1

Angles: C1–C2–C3 178°, C2–C3–C4 175°, C3–C4–C5 114°, C4–C5–O6 122°, C4–C5–C7 118°, O6–C5–C7 120°, C5–C7–O8 111°, C5–C7–O9 103°, O8–C7–O9 114°, C7–O9–C10 116°, O9–C10–C11 123°, O9–C10–C15 116°, C11–C10–C15 121°, C10–C11–C12 119°, C11–C12–C13 121°, C12–C13–C14 119°, C13–C14–C15 120°, C10–C15–C14 120°

| atom | x (bohr) | y (bohr) | z (bohr) |
| --- | --- | --- | --- |
| C1 | -4.972 | -1.921 | 1.077 |
| C2 | -3.263 | -0.500 | 2.710 |
| C3 | -1.794 | 0.661 | 4.010 |
| C4 | 0.125 | 2.069 | 5.403 |
| C5 | 1.723 | 3.804 | 3.766 |
| O6 | 3.049 | 5.430 | 4.660 |
| C7 | 1.716 | 3.364 | 0.911 |
| O8 | 3.116 | 5.177 | -0.321 |
| O9 | 2.710 | 0.895 | 0.666 |
| C10 | 1.829 | -0.513 | -1.325 |
| C11 | 0.960 | 0.563 | -3.561 |
| C12 | 0.064 | -1.011 | -5.471 |
| C13 | 0.061 | -3.618 | -5.174 |
| C14 | 0.978 | -4.666 | -2.939 |
| C15 | 1.855 | -3.123 | -1.011 |
| H16 | -5.514 | -3.696 | 1.964 |
| H17 | -6.679 | -0.845 | 0.684 |
| H18 | -4.039 | -2.351 | -0.708 |
| H19 | -0.692 | 3.222 | 6.900 |
| H20 | 1.441 | 0.764 | 6.307 |
| H21 | -0.211 | 3.387 | 0.183 |
| H22 | 4.227 | 5.921 | 0.925 |
| H23 | 1.022 | 2.584 | -3.831 |
| H24 | -0.613 | -0.180 | -7.210 |
| H25 | -0.630 | -4.824 | -6.669 |
| H26 | 0.995 | -6.694 | -2.691 |
| H27 | 2.541 | -3.896 | 0.749 |